Computed enthalpies of isomers of C16H25NO2S (gas phase, 298.15 K, machine-learned potential, ±0.013 eV)

isomer	enthalpy above the lowest of these (eV)
CCO[C@H]1C[C@@H]2C[C@H](CNc3cccs3)COCC[C@@H]21	0.000
CCO[C@H]1C[C@H]2C[C@H](CNc3cccs3)COCC[C@@H]21	0.057
CCO[C@H]1C[C@H]2C[C@@H](CNc3cccs3)COCC[C@H]21	0.095
CCO[C@H]1C[C@H]2C[C@H](CNc3cccs3)COCC[C@H]21	0.116